Calculated conformers of CC(C)COC(=N)CC=O (gas phase, atoms numbered as in the SMILES, hydrogens last, ±0.1 kcal/mol):

| conformer | shape | relative energy (kcal/mol) |
| --- | --- | --- |
| 1 | C1-C2-C4-O5 -61°; C2-C4-O5-C6 179°; C4-O5-C6-N7 0°; O5-C6-C8-C9 -66°; C6-C8-C9-O10 -130° | 0.00 |
| 2 | C1-C2-C4-O5 -60°; C2-C4-O5-C6 -84°; C4-O5-C6-N7 -1°; O5-C6-C8-C9 -69°; C6-C8-C9-O10 -130° | 0.19 |
| 3 | C1-C2-C4-O5 -63°; C2-C4-O5-C6 179°; C4-O5-C6-N7 1°; O5-C6-C8-C9 66°; C6-C8-C9-O10 130° | 0.24 |
| 4 | C1-C2-C4-O5 60°; C2-C4-O5-C6 83°; C4-O5-C6-N7 -1°; O5-C6-C8-C9 -64°; C6-C8-C9-O10 -130° | 0.26 |